Heats of reaction, computed (gas phase, 298.15 K, from a machine-learned potential, ±4 kJ/mol)

reaction	type	heat of reaction (kJ/mol)	Gibbs energy of reaction (kJ/mol)
CN(Cc1ccc(Cl)cc1)C(=O)CC#N + Cl (hydrogen chloride) → CN(Cc1ccccc1)C(=O)CC#N + ClCl (chlorine)	reverse of the chlorination of the aromatic ring	122	119
CC#N (acetonitrile) + CC(=O)N(C)Cc1ccccc1 → CN(Cc1ccccc1)C(=O)CC#N + C (methane)	reverse of the exchange of groups with methane	4	12
CN(Cc1ccccc1Cl)C(=O)CC(=O)O + Cl (hydrogen chloride) → CN(Cc1ccccc1)C(=O)CC(=O)O + ClCl (chlorine)	reverse of the chlorination of the aromatic ring	124	119
CN(Cc1cccc(Cl)c1)C(=O)CC(=O)O + Cl (hydrogen chloride) → CN(Cc1ccccc1)C(=O)CC(=O)O + ClCl (chlorine)	reverse of the chlorination of the aromatic ring	122	119
CC(C)(C)CC(=O)O + CNCc1ccccc1 → CN(Cc1ccccc1)C(=O)CC(C)(C)C + O (water)	reverse of the hydrolysis of the C(=O)-N bond	-25	-14
CN(Cc1ccccc1Cl)C(=O)CC(C)(C)C + Cl (hydrogen chloride) → CN(Cc1ccccc1)C(=O)CC(C)(C)C + ClCl (chlorine)	reverse of the chlorination of the aromatic ring	125	123
CN(Cc1ccccc1)C(=O)C(Cl)C(F)(F)F + Cl (hydrogen chloride) → CN(Cc1ccccc1)C(=O)CC(F)(F)F + ClCl (chlorine)	reverse of the chlorination of a saturated carbon	91	88
CC(=O)N(C)Cc1ccccc1 + CC(F)(F)F → CN(Cc1ccccc1)C(=O)CC(F)(F)F + C (methane)	reverse of the exchange of groups with methane	10	22
CN(Cc1ccccc1Cl)C(=O)CC1CC1 + Cl (hydrogen chloride) → CN(Cc1ccccc1)C(=O)CC1CC1 + ClCl (chlorine)	reverse of the chlorination of the aromatic ring	123	121
CCCCC(=O)N(C)Cc1ccccc1 → CN(Cc1ccccc1)C(=O)CC1CC1 + [H][H] (hydrogen)	reverse of the opening of the three-membered ring with hydrogen	151	116
CCC(=O)N(C)Cc1ccccc1 + CN (methylamine) → CN(Cc1ccccc1)C(=O)CCN + C (methane)	reverse of the exchange of groups with methane	-27	-16
CN(Cc1ccc([N+](=O)[O-])cc1)C(=O)CCN + O (water) → CN(Cc1ccccc1)C(=O)CCN + O[N+](=O)[O-] (nitric acid)	reverse of the nitration of the aromatic ring with nitric acid	129	122